**Computed reaction energies (gas phase, 298.15 K, ±1 kcal/mol)**

reaction: type, reaction enthalpy (kcal/mol), Gibbs energy of reaction (kcal/mol)
- COc1c(F)nnc([N+](=O)[O-])c1OC(CO)C(=O)O + C (methane) ⇌ CCO (ethanol) + COc1c(F)nnc([N+](=O)[O-])c1OCC(=O)O: exchange of groups with methane, 8.3, 5.3
- COc1c(F)nnc([N+](=O)[O-])c1OC1C(Cl)CCSCC1C(=O)O + CN (methylamine) ⇌ CNC(=O)C1CSCCC(Cl)C1Oc1c([N+](=O)[O-])nnc(F)c1OC + O (water): condensation of the acid with methylamine, -10.7, -9.4
- COc1c(N)c(C#CC(N)=O)cc(N)c1F + ClCl (chlorine) ⇌ NC(=O)C#Cc1cc(N)c(F)c(OCCl)c1N + Cl (hydrogen chloride): chlorination of a saturated carbon, -30.3, -29.2
- COc1c(NC(=O)c2ncno2)cccc1C(=O)O + CN (methylamine) ⇌ CNC(=O)c1cccc(NC(=O)c2ncno2)c1OC + O (water): condensation of the acid with methylamine, -9.5, -8.7